Isomers, computed (gas phase, 298.15 K)

C11H12N2O2 (±1 kJ/mol):

isomer: ΔH relative to the lowest isomer listed (kJ/mol)
C=CC[N@]1C[C@H]1c1ccc([N+](=O)[O-])cc1: 0
C=CC[N@]1C[C@@H]1c1ccc([N+](=O)[O-])cc1: 15

C10H12 (±1.9 kJ/mol):

C=Cc1ccc(CC)cc1: 0
c1ccc(C2CCC2)cc1: 34
C#CCC(=C)/C=C/C(=C)C: 257
C#CC/C=C/C=C/CC=C: 290

C11H18F4N2O4S (±1.3 kJ/mol):

CO[C@H]1CC[C@@](C(C)=O)(S(C)(=O)=O)[C@](F)(NC(F)(F)F)CN1: 0
CO[C@H]1CC[C@@](C(C)=O)(S(C)(=O)=O)[C@@](F)(NC(F)(F)F)CN1: 3
CO[C@H]1CC[C@](C(C)=O)(S(C)(=O)=O)[C@](F)(NC(F)(F)F)CN1: 3
CO[C@H]1CC[C@](C(C)=O)(S(C)(=O)=O)[C@@](F)(NC(F)(F)F)CN1: 7

C4H10N2O2S (±0.8 kJ/mol):

C/N=C(\N)CS(C)(=O)=O: 0
C/N=C(/N)CS(C)(=O)=O: 14

C10H15NO2S (±1 kJ/mol):

CS[C@]1(CO)CC[C@@H]1Oc1ccc[nH]1: 0
CS[C@]1(CO)CC[C@H]1Oc1ccc[nH]1: 2

C13H11NO2S (±1.1 kJ/mol):

O=C(/C=C\[C@H](O)c1ccncc1)c1cccs1: 0
O=C(/C=C/[C@H](O)c1ccncc1)c1cccs1: 3

C5H9NO2Si (±1.7 kJ/mol):

COC(=O)C[SiH2]CC#N: 0
OCCc1cc([SiH3])on1: 189

C3H6BFO (±1.2 kJ/mol):

CC(=O)CBF: 0
O=CCBCF: 221
CC(=O)BCF: 238
O=CBCCF: 253
FCB[C@H]1CO1: 330